**Calculated conformers of C[S@](=O)[C@H]1CC[C@@H](C=O)C1 (isolated molecules, atoms numbered as in the SMILES, hydrogens last, ±0.004 eV)**

| conformer | shape | ΔE (eV) |
| --- | --- | --- |
| 1 | C1-S2-C4-C5 58°; C6-C7-C8-O9 -25° | 0.000 |
| 2 | C1-S2-C4-C5 175°; C6-C7-C8-O9 119° | 0.024 |
| 3 | C1-S2-C4-C5 174°; C6-C7-C8-O9 130° | 0.027 |
| 4 | C1-S2-C4-C5 62°; C6-C7-C8-O9 -109° | 0.044 |
| 5 | C1-S2-C4-C5 174°; C6-C7-C8-O9 -8° | 0.055 |